Computed geometry and vibrations (gas phase, Å, at the energy minimum):

CP(C)[C@H]1C=CCC[C@@H]1C1CCC1, C12H21P:

34
C12H21P
H 0.689 -2.954 -2.205
H -1.161 -1.766 4.091
P -1.260 -1.167 1.751
C 0.593 2.382 -0.457
C 0.230 1.695 -2.473
C -0.260 2.897 -1.637
H -2.427 0.954 1.442
H 1.530 -1.442 -2.425
H 2.419 -2.891 -0.416
H -1.253 0.454 -0.519
H 0.270 -0.815 3.651
H 0.564 0.351 1.345
H 1.069 1.961 -3.113
H 0.131 2.391 0.530
H -1.247 1.080 2.763
H -1.326 2.838 -1.424
H 1.850 -1.717 1.583
C 0.184 -0.505 0.776
H 1.556 2.888 -0.396
C -0.408 -1.605 3.320
C 1.595 -2.188 -0.435
C 0.700 1.006 -1.165
H -0.037 3.892 -2.016
C -0.436 -1.240 -1.539
H -1.168 -1.917 -1.093
H -0.513 1.170 -3.072
C 0.877 -1.987 -1.735
H -0.837 -0.926 -2.504
C -0.274 -0.031 -0.614
H 1.704 0.580 -1.197
H -2.790 0.237 3.007
C 1.281 -1.525 0.682
C -1.991 0.433 2.293
H 0.151 -2.531 3.200

Harmonic vibrations (cm^-1): 50, 57, 72, 107, 142, 148, 167, 191, 223, 237, 249, 276, 290, 312, 368, 409, 439, 533, 569, 668, 675, 696, 724, 749, 766, 791, 818, 830, 867, 872, 888, 915, 923, 940, 943, 960, 963, 970, 991, 996, 1044, 1053, 1064, 1080, 1123, 1152, 1167, 1188, 1198, 1214, 1251, 1259, 1266, 1271, 1285, 1287, 1308, 1312, 1326, 1329, 1347, 1378, 1383, 1410, 1432, 1466, 1469, 1476, 1480, 1484, 1484, 1487, 1499, 1514, 1694, 2995, 3000, 3011, 3019, 3021, 3041, 3053, 3059, 3064, 3067, 3073, 3088, 3105, 3108, 3108, 3113, 3124, 3130, 3131, 3149, 3171
Zero-point energy: 799.1 kJ/mol
Entropy at 298.15 K (vibrations below 60 cm^-1 counted as 60): 496.5 J/(mol K)
Rotational constants (GHz): 0.940, 0.552, 0.413

CP(C)[C@H]1C=CCC[C@@H]1CC#N, C10H16NP:

28
C10H16NP
C -0.788 -0.458 0.578
H 2.961 1.221 -1.423
C -3.210 -0.705 1.106
C 2.873 1.439 -0.360
H -0.905 -2.511 -2.199
H -0.547 -0.322 -3.333
H 0.024 1.533 0.325
H -1.433 -2.503 0.315
H -2.172 1.096 1.185
H 2.927 0.809 2.593
H -2.253 -1.516 -1.734
C -1.167 -1.614 -1.637
H -2.463 0.482 -0.435
H 0.241 -2.190 -0.121
N -4.001 -1.437 1.526
C -2.182 0.191 0.578
C -0.772 -1.788 -0.175
C 0.219 0.518 -0.046
H 1.282 0.239 2.835
H 3.878 1.490 0.056
H -0.517 -0.646 1.620
H 1.563 1.861 2.166
C 0.113 0.529 -1.543
C 1.919 0.829 2.178
H 0.568 1.364 -2.062
H 2.390 2.410 -0.230
P 1.956 0.095 0.492
C -0.504 -0.420 -2.255

Harmonic vibrations (cm^-1): 48, 53, 85, 111, 164, 183, 193, 206, 230, 247, 268, 287, 313, 374, 378, 440, 486, 553, 592, 673, 697, 726, 755, 792, 811, 829, 873, 895, 908, 926, 940, 963, 965, 992, 1002, 1025, 1078, 1093, 1125, 1168, 1186, 1195, 1251, 1268, 1303, 1314, 1329, 1331, 1358, 1379, 1388, 1400, 1432, 1466, 1470, 1475, 1476, 1484, 1493, 1502, 1692, 2294, 2988, 3013, 3021, 3023, 3040, 3052, 3060, 3071, 3099, 3106, 3110, 3110, 3126, 3132, 3154, 3176
Zero-point energy: 629.3 kJ/mol
Entropy at 298.15 K (vibrations below 60 cm^-1 counted as 60): 477.6 J/(mol K)
Rotational constants (GHz): 1.320, 0.540, 0.441

CP(C)[C@H]1C=CCC[C@H]1N, C8H16NP:

26
C8H16NP
H -1.879 -0.432 -0.953
C -0.974 -0.393 0.979
N -0.860 -1.844 1.105
H -2.916 1.780 0.873
C -2.349 1.456 -0.006
H -3.030 -0.559 0.372
H 1.330 -2.836 -0.001
C -2.121 -0.051 0.041
C 0.334 0.202 0.451
H 1.023 2.283 0.108
H 2.649 -2.409 -1.098
C 0.138 1.661 0.155
C 1.974 -2.026 -0.332
H -1.115 3.282 -0.249
H 2.975 -0.060 -2.245
C -1.058 2.218 -0.054
H -0.182 -2.083 1.818
H 1.978 1.362 -1.945
H 2.573 -1.665 0.507
H -2.963 1.717 -0.870
H -1.745 -2.235 1.401
H -1.177 0.094 1.944
H 1.115 0.100 1.216
C 2.352 0.441 -1.503
P 0.958 -0.686 -1.077
H 2.971 0.683 -0.637

Harmonic vibrations (cm^-1): 65, 89, 168, 178, 211, 226, 237, 247, 272, 278, 288, 358, 438, 454, 495, 562, 657, 694, 719, 747, 753, 832, 846, 875, 891, 902, 923, 967, 969, 983, 998, 1051, 1073, 1075, 1120, 1160, 1179, 1214, 1267, 1282, 1307, 1323, 1326, 1342, 1377, 1392, 1424, 1430, 1465, 1475, 1477, 1483, 1492, 1500, 1654, 1693, 2945, 2991, 3016, 3017, 3018, 3035, 3062, 3089, 3101, 3104, 3130, 3150, 3154, 3180, 3488, 3575
Zero-point energy: 603.9 kJ/mol
Entropy at 298.15 K (vibrations below 60 cm^-1 counted as 60): 433.1 J/(mol K)
Rotational constants (GHz): 1.665, 0.961, 0.700

CP(C)[C@H]1C=CCC[C@H]1OC(F)(F)F, C9H14F3OP:

28
C9H14F3OP
C -0.178 -0.721 -1.058
H -2.766 -0.901 0.151
H 0.432 1.987 1.837
P 1.714 1.097 -0.079
H -1.634 -1.200 2.548
H 1.544 -1.258 0.041
F -0.208 1.131 -3.203
H 0.591 -0.369 2.330
H -0.487 -2.772 -0.634
C -1.280 0.849 -2.457
C -1.996 -1.635 0.400
F -2.040 1.933 -2.402
H 2.596 0.567 2.179
H -0.241 2.493 0.276
F -1.959 -0.100 -3.120
H 1.236 3.248 0.883
H 3.601 1.721 1.293
H 0.410 -0.853 -1.966
C 0.757 -0.498 0.125
H -2.521 -2.551 0.675
H -1.712 -2.091 -1.700
H 3.671 0.011 0.878
C 0.679 2.312 0.826
C -1.187 -1.147 1.564
C 3.006 0.813 1.199
O -0.970 0.494 -1.209
C 0.053 -0.666 1.439
C -1.111 -1.894 -0.814

Harmonic vibrations (cm^-1): 29, 47, 66, 90, 114, 166, 178, 196, 202, 213, 223, 255, 308, 329, 354, 420, 438, 466, 552, 592, 609, 642, 648, 690, 695, 725, 761, 786, 832, 858, 873, 901, 910, 924, 960, 970, 990, 1012, 1018, 1048, 1092, 1113, 1182, 1186, 1197, 1218, 1259, 1271, 1311, 1318, 1325, 1333, 1348, 1380, 1387, 1412, 1437, 1466, 1468, 1480, 1482, 1484, 1495, 1694, 3000, 3029, 3036, 3037, 3046, 3078, 3088, 3114, 3116, 3118, 3124, 3146, 3155, 3176
Zero-point energy: 584.3 kJ/mol
Entropy at 298.15 K (vibrations below 60 cm^-1 counted as 60): 505.8 J/(mol K)
Rotational constants (GHz): 0.802, 0.510, 0.379

CP(C)[C@H]1C=CCC[C@H]1c1ccco1, C12H17OP:

31
C12H17OP
C -2.560 1.263 1.225
C -1.841 1.072 -0.105
C -0.620 -0.592 -1.502
C 0.174 -0.733 -3.589
H -2.095 1.033 3.381
H 2.416 -0.483 2.449
H -3.510 0.719 1.219
C -0.410 0.148 -2.621
H 1.907 1.167 2.872
C -1.144 -0.286 -0.146
C 2.454 -0.479 -0.463
C -0.047 -0.353 0.938
H 0.476 -0.499 -4.594
H 2.061 -0.583 -1.472
H -0.087 -0.235 3.151
P 1.443 0.705 0.516
H 0.312 -1.384 1.019
H -2.819 2.314 1.364
O -0.210 -1.878 -1.713
H -0.630 1.194 -2.738
C 2.365 0.551 2.101
H 3.380 0.913 1.937
C 0.270 -1.941 -2.984
H -2.548 1.153 -0.931
C -1.739 0.788 2.387
H 2.500 -1.463 0.008
C -0.621 0.069 2.259
H 3.465 -0.077 -0.535
H 0.629 -2.902 -3.304
H -1.881 -1.057 0.106
H -1.090 1.854 -0.235

Harmonic vibrations (cm^-1): 49, 81, 96, 98, 127, 176, 212, 228, 234, 238, 260, 271, 289, 328, 416, 442, 474, 556, 610, 636, 667, 695, 721, 725, 747, 754, 808, 824, 832, 875, 877, 879, 899, 909, 920, 953, 967, 985, 998, 1002, 1029, 1048, 1074, 1102, 1120, 1158, 1167, 1198, 1208, 1243, 1258, 1273, 1313, 1317, 1323, 1330, 1343, 1379, 1395, 1425, 1431, 1463, 1472, 1476, 1484, 1488, 1503, 1548, 1636, 1694, 3005, 3016, 3019, 3022, 3023, 3042, 3063, 3092, 3106, 3107, 3134, 3137, 3154, 3177, 3258, 3269, 3290
Zero-point energy: 691.9 kJ/mol
Entropy at 298.15 K (vibrations below 60 cm^-1 counted as 60): 487.1 J/(mol K)
Rotational constants (GHz): 0.876, 0.546, 0.392

CP(C)[C@H]1C=CCC[C@@H]1c1ccco1, C12H17OP:

31
C12H17OP
H 1.775 1.595 -0.765
H 0.086 -1.892 -1.839
C -1.582 -0.077 -3.229
C 2.547 -0.266 -0.011
H 3.532 -0.039 -0.422
C 0.535 -1.148 -1.192
C -0.089 -1.373 3.547
C 1.836 -1.240 -0.901
C 0.155 -0.029 1.773
H -2.199 2.365 -0.436
C -0.240 -1.280 2.123
C 0.275 0.711 0.484
H 0.650 0.235 4.909
H -0.581 -2.047 1.451
H -0.307 -2.216 4.176
H -3.094 0.954 -1.035
C 1.746 1.017 0.161
H -0.798 -0.620 -3.754
C -2.411 1.758 -1.315
H 2.407 -2.067 -1.303
H -1.302 -0.528 -0.325
P -0.847 1.111 -2.036
H -0.248 1.664 0.612
H -2.154 0.484 -3.968
H 2.721 -0.735 0.963
H 2.172 1.633 0.952
C -0.369 -0.069 -0.671
C 0.388 -0.173 3.950
H -2.902 2.399 -2.048
O 0.546 0.661 2.886
H -2.248 -0.790 -2.738

Harmonic vibrations (cm^-1): 39, 52, 58, 107, 117, 157, 188, 215, 226, 240, 251, 271, 287, 310, 402, 438, 506, 572, 609, 649, 681, 698, 723, 730, 744, 767, 810, 826, 828, 860, 874, 875, 898, 911, 926, 940, 961, 964, 995, 1005, 1030, 1051, 1075, 1102, 1121, 1163, 1166, 1187, 1205, 1221, 1254, 1264, 1310, 1314, 1329, 1339, 1366, 1374, 1391, 1425, 1433, 1466, 1469, 1476, 1479, 1484, 1496, 1550, 1635, 1695, 3006, 3015, 3020, 3021, 3024, 3048, 3070, 3102, 3109, 3111, 3124, 3132, 3152, 3173, 3257, 3268, 3290
Zero-point energy: 690.8 kJ/mol
Entropy at 298.15 K (vibrations below 60 cm^-1 counted as 60): 497.0 J/(mol K)
Rotational constants (GHz): 1.039, 0.416, 0.367